## Conformers (calculated, isolated molecules, atoms numbered as in the SMILES, hydrogens last, ±0.004 eV)

### O=C(Nc1nn[nH]n1)OCc1ncsn1

conformer: shape | energy above the lowest (eV)
1: O1-C2-N3-C4 2°; C2-N3-C4-N5 175°; O1-C2-O9-C10 -8°; C2-O9-C10-C11 -77°; O9-C10-C11-N12 -179° | 0.000
2: O1-C2-N3-C4 -3°; C2-N3-C4-N5 -167°; O1-C2-O9-C10 7°; C2-O9-C10-C11 71°; O9-C10-C11-N12 10° | 0.028
3: O1-C2-N3-C4 -2°; C2-N3-C4-N5 -174°; O1-C2-O9-C10 8°; C2-O9-C10-C11 76°; O9-C10-C11-N12 -4° | 0.031
4: O1-C2-N3-C4 3°; C2-N3-C4-N5 173°; O1-C2-O9-C10 0°; C2-O9-C10-C11 176°; O9-C10-C11-N12 -70° | 0.047

### O=C(Nc1nn[nH]n1)c1cccc(C(F)(F)F)c1

1: O1-C2-N3-C4 1°; C2-N3-C4-N5 166°; O1-C2-C9-C10 -22°; C12-C13-C14-F15 -152° | 0.000
2: O1-C2-N3-C4 2°; C2-N3-C4-N5 165°; O1-C2-C9-C10 156°; C12-C13-C14-F15 148° | 0.011
3: O1-C2-N3-C4 154°; C2-N3-C4-N5 175°; O1-C2-C9-C10 -36°; C12-C13-C14-F15 -164° | 0.054
4: O1-C2-N3-C4 1°; C2-N3-C4-N5 -45°; O1-C2-C9-C10 -22°; C12-C13-C14-F15 -30° | 0.067
5: O1-C2-N3-C4 152°; C2-N3-C4-N5 169°; O1-C2-C9-C10 139°; C12-C13-C14-F15 -28° | 0.072